**Calculated enthalpies of isomers (isolated molecules, 298.15 K)**

**C13H20N3O5PS (±1.4 kJ/mol)**

isomer	ΔH relative to the lowest isomer listed (kJ/mol)
C[C@H](Oc1sccc1C(N)=O)[P@](CCCN)CC(=O)O/C=N/O	24
C[C@H](Oc1sccc1C(N)=O)[P@](CCCN)CC(=O)O/C=N\O	15
C[C@H](Oc1sccc1C(N)=O)[P@@](CCCN)CC(=O)O/C=N/O	2
C[C@H](Oc1sccc1C(N)=O)[P@@](CCCN)CC(=O)O/C=N\O	0

**C6H4BrF3O2 (±0.9 kJ/mol)**

isomer	ΔH relative to the lowest isomer listed (kJ/mol)
C=C/C=C(/OC(F)(F)F)C(=O)Br	8
C=C/C=C(\OC(F)(F)F)C(=O)Br	0

**C9H17FN2OS (±1 kJ/mol)**

isomer	ΔH relative to the lowest isomer listed (kJ/mol)
CN(C)[C@H]1CSCN(/C=C/OCF)C1	1
CN(C)[C@H]1CSCN(/C=C\OCF)C1	0

**C15H10F3N5 (±1.4 kJ/mol)**

isomer	ΔH relative to the lowest isomer listed (kJ/mol)
Cc1cnnnc1/C=N\c1c(C(F)(F)F)ncc2ccccc12	17
Cc1cnnnc1/C=N/c1c(C(F)(F)F)ncc2ccccc12	0

**C17H18N2S (±1.3 kJ/mol)**

isomer	ΔH relative to the lowest isomer listed (kJ/mol)
C=CCN(C)c1sc(/N=C\c2ccccc2)c2c1CC2	25
C=CCN(C)c1sc(/N=C/c2ccccc2)c2c1CC2	0

**C17H19N (±3 kJ/mol)**

isomer	ΔH relative to the lowest isomer listed (kJ/mol)
c1ccc(Cc2cccc(NCC3CC3)c2)cc1	87
c1ccc(CCNc2cccc(C3CC3)c2)cc1	81
CN(c1ccccc1)c1ccc2c(c1)CCCC2	0